Enthalpies of isomers (computed, gas phase, 298.15 K)

C17H28N6O (±1 kcal/mol)

isomer: ΔH relative to the lowest isomer listed (kcal/mol)
- CN(C)c1ccccc1/C=C/[C@H]1CN[C@@H](N(C)CNC(N)=O)NC1: 0.0
- O=C(N[C@@]12CCCC[C@H]1[C@@H]1CCCC[C@@H]1NCCC2)n1cnnn1: 3.7
- C(=N\C1CCCCC1)/n1cc(O[C@@H]2NC[C@@H]3CCNC[C@@H]3N2)cn1: 21.7
- CN(C)[C@@H]1C[N@@]1Cc1n[nH]nc1CC(=O)[C@H]1CN[C@@H]2CCCC[C@H]12: 43.0

C8H9NO4 (±0.6 kcal/mol)

- COC(=O)c1ccc(OC(C)=O)[nH]1: 0.0
- COC(=O)c1ccc(NC(C)=O)o1: 6.9
- CC(=O)CN(C(=O)O)c1ccco1: 11.0
- N=C(CC(=O)O)OCc1ccco1: 18.0
- O=C(O)C[C@H]1C=C[C@@H]([N+](=O)[O-])C=C1: 73.2
- O=[N+]([O-])COc1cccc(CO)c1: 83.6

C11H21F4N3 (±0.3 kcal/mol)

- C[C@@H](CC(F)(F)F)[C@@H]1C[C@@H](F)[C@@H](N)C[C@H]1N(C)N: 0.0
- C[C@@H](CC(F)(F)F)[C@@H]1C[C@@H](F)[C@H](N)C[C@H]1N(C)N: 2.3
- C[C@@H](CC(F)(F)F)[C@@H]1C[C@@H](F)[C@H](N)C[C@@H]1N(C)N: 5.0
- C[C@@H](CC(F)(F)F)[C@@H]1C[C@H](F)[C@@H](N)C[C@@H]1N(C)N: 6.9

C6H11NO2 (±0.19 kcal/mol)

- CC(C)C/C=C/[N+](=O)[O-]: 0.0
- CC(C)C/C=C\[N+](=O)[O-]: 2.5

C5H12NPSi (±0.4 kcal/mol)

- C[Si](C)(C)C[P@@H]C#N: 0.0
- CP(C)[C@@H](C#N)C[SiH3]: 25.9
- CP(C)/N=C/C=C/[SiH3]: 38.7

C12H13NO2 (±0.2 kcal/mol)

- CC(=O)c1cccc(/C=C\CC(N)=O)c1: 0.0
- CC(=O)c1cccc(/C=C/CC(N)=O)c1: 0.2

C9H16N3O3PS2 (±0.3 kcal/mol)

- C[P@@](CS(N)(=O)=O)[C@@H]1CNc2nsc(CCO)c21: 0.0
- C[P@@](CS(N)(=O)=O)[C@H]1CNc2nsc(CCO)c21: 1.3

C18H26N2 (±0.3 kcal/mol)

- CC(C)Nc1ccccc1/N=C/[C@@]12CCCC[C@@H]1CC2: 0.0
- CC(C)Nc1ccccc1/N=C\[C@@]12CCCC[C@@H]1CC2: 2.7
- CC(C)Nc1ccccc1/N=C/[C@@]12CCCC[C@H]1CC2: 7.5
- CC(C)Nc1ccccc1/N=C\[C@@]12CCCC[C@H]1CC2: 12.0